## Calculated conformers (gas phase, atoms numbered as in the SMILES, hydrogens last, ±0.004 eV)

### CCCC(=O)N[C@]1(CCC2CCC2)C[C@H](NC(C)=O)[C@@H](CO)[C@H]1Cl

{"conformer": "1", "shape": "C1-C2-C3-C4 176°; C2-C3-C4-O5 -46°; C3-C4-N6-C7 -176°; C4-N6-C7-C8 105°; N6-C7-C8-C9 48°; hydrogen bond N16-H···O5 1.94 Å; hydrogen bond O22-H···O19 1.83 Å", "energy_above_the_lowest_ev": 0.000}
{"conformer": "2", "shape": "C1-C2-C3-C4 -65°; C2-C3-C4-O5 -50°; C3-C4-N6-C7 176°; C4-N6-C7-C8 -89°; N6-C7-C8-C9 66°", "energy_above_the_lowest_ev": 0.119}
{"conformer": "3", "shape": "C1-C2-C3-C4 66°; C2-C3-C4-O5 46°; C3-C4-N6-C7 179°; C4-N6-C7-C8 -91°; N6-C7-C8-C9 66°", "energy_above_the_lowest_ev": 0.124}
{"conformer": "4", "shape": "C1-C2-C3-C4 -65°; C2-C3-C4-O5 -52°; C3-C4-N6-C7 171°; C4-N6-C7-C8 -99°; N6-C7-C8-C9 60°; hydrogen bond O22-H···O19 1.92 Å", "energy_above_the_lowest_ev": 0.176}
{"conformer": "5", "shape": "C1-C2-C3-C4 176°; C2-C3-C4-O5 -141°; C3-C4-N6-C7 172°; C4-N6-C7-C8 -61°; N6-C7-C8-C9 -69°", "energy_above_the_lowest_ev": 0.223}

### CCCC(=O)N[C@H]1CN[C@H](B(O)OC(=O)OC)C[C@@]1(OC)OCC

{"conformer": "1", "shape": "C1-C2-C3-C4 -66°; C2-C3-C4-O5 -35°; C3-C4-N6-C7 178°; C4-N6-C7-C8 134°; N9-C10-B11-O12 179°; N6 on C7 axial; B11 on C10 axial; O20 on C19 axial; O22 on C19 equatorial; hydrogen bond O12-H···O15 1.89 Å", "energy_above_the_lowest_ev": 0.000}
{"conformer": "2", "shape": "C1-C2-C3-C4 -175°; C2-C3-C4-O5 53°; C3-C4-N6-C7 175°; C4-N6-C7-C8 76°; N9-C10-B11-O12 12°; hydrogen bond O12-H···N9 2.10 Å", "energy_above_the_lowest_ev": 0.261}

### CCCC(=O)N[C@H]1CN[C@@H](B(O)OC(=O)OC)C[C@]1(OC)OCC

{"conformer": "1", "shape": "C1-C2-C3-C4 -178°; C2-C3-C4-O5 9°; C3-C4-N6-C7 -173°; C4-N6-C7-C8 127°; N9-C10-B11-O12 121°; N6 on C7 axial; B11 on C10 equatorial; O20 on C19 equatorial; O22 on C19 axial; hydrogen bond N9-H···O15 2.15 Å", "energy_above_the_lowest_ev": 0.000}
{"conformer": "2", "shape": "C1-C2-C3-C4 177°; C2-C3-C4-O5 -27°; C3-C4-N6-C7 166°; C4-N6-C7-C8 135°; N9-C10-B11-O12 -145°; N6 on C7 axial; B11 on C10 equatorial; O20 on C19 equatorial; O22 on C19 axial; hydrogen bond O12-H···O15 1.88 Å", "energy_above_the_lowest_ev": 0.098}

### CCCC(=O)N[C@H]1CN[C@@H](B(O)OC(=O)OC)C[C@@]1(OC)OCC

{"conformer": "1", "shape": "C1-C2-C3-C4 67°; C2-C3-C4-O5 35°; C3-C4-N6-C7 -174°; C4-N6-C7-C8 108°; N9-C10-B11-O12 177°; N6 on C7 equatorial; B11 on C10 axial; O20 on C19 equatorial; O22 on C19 axial; hydrogen bond O12-H···O15 1.87 Å", "energy_above_the_lowest_ev": 0.000}
{"conformer": "2", "shape": "C1-C2-C3-C4 63°; C2-C3-C4-O5 52°; C3-C4-N6-C7 171°; C4-N6-C7-C8 78°; N9-C10-B11-O12 137°; N6 on C7 axial; B11 on C10 equatorial; O20 on C19 axial; O22 on C19 equatorial", "energy_above_the_lowest_ev": 0.076}
{"conformer": "3", "shape": "C1-C2-C3-C4 64°; C2-C3-C4-O5 53°; C3-C4-N6-C7 176°; C4-N6-C7-C8 74°; N9-C10-B11-O12 93°; hydrogen bond N9-H···O15 2.29 Å", "energy_above_the_lowest_ev": 0.526}